Calculated positions (Å), a relaxed molecule. Atoms in the order of the SMILES, hydrogens last

## COC(=O)/C=C\[C@H]1C[C@H]1C=O

C5=C6 Z: C3 and C7 on the same side

21
COC(=O)/C=C\[C@H]1C[C@H]1C=O
C -3.704 0.380 -1.886
O -2.726 1.088 -1.119
C -1.607 0.386 -0.863
O -1.446 -0.749 -1.247
C -0.668 1.204 -0.072
C 0.541 0.805 0.348
C 1.174 -0.493 0.092
C 2.664 -0.564 -0.018
C 2.020 -1.163 1.196
C 2.186 -0.490 2.500
O 2.529 0.664 2.637
H -4.525 1.073 -2.023
H -3.288 0.080 -2.845
H -4.034 -0.506 -1.351
H -1.013 2.199 0.169
H 1.125 1.509 0.928
H 0.600 -1.190 -0.496
H 3.208 0.352 0.163
H 3.084 -1.239 -0.746
H 1.910 -2.237 1.246
H 1.968 -1.111 3.384